Torsional profiles of CC[C@@H](Br)c1cccs1, calculated (gas phase, the rest relaxed at each angle, atoms numbered as in the SMILES, hydrogens last, machine-learned potential, ±0.1 kcal/mol)

C2-C3-C5-C6 angle (degrees),relative energy (kcal/mol)
0,0.8
15,1.3
30,1.8
45,2.2
60,2.2
75,1.7
90,1.1
105,0.5
120,0.1
135,0.0
150,0.2
165,0.7
180,1.3
195,1.6
210,1.6
225,1.6
240,1.5
255,1.4
270,1.2
285,1.0
300,0.8
315,0.6
330,0.5
345,0.5